Reaction enthalpies from bond strengths (calculated, gas phase, 298.15 K, bond dissociation enthalpies in kcal/mol, ±0.5 kcal/mol)

C#CCC(=C)C1CC1 + hydrogen, [H][H] -> acetylene, C#C + isopropenylcyclopropane, C=C(C)C1CC1
Broken: C-C in C#CCC(=C)C1CC1 111.9, H-H in hydrogen, [H][H] 104.1
Formed: C-H in acetylene, C#C 133.2, C-H in isopropenylcyclopropane, C=C(C)C1CC1 89.3
ΔH = 216.0 - 222.5 = -6.5 kcal/mol